Reaction enthalpies from bond strengths, computed (isolated molecules, 298.15 K, bond dissociation enthalpies in kJ/mol, ±2 kJ/mol)

CCCNc1cccc(N)c1 + Cl → Nc1cccc(NCCl)c1 + CC
Broken: C-C in CCCNc1cccc(N)c1 334.5, Cl-H in Cl 431.1
Formed: C-Cl in Nc1cccc(NCCl)c1 329.6, C-H in CC 422.8
ΔH = 765.6 - 752.4 = 13.2 kJ/mol

CC(=O)OCCC(C)C(C)C + N → CC(C)C(C)N + CCOC(C)=O
Broken: C-C in CC(=O)OCCC(C)C(C)C 365.2, N-H in N 448.6
Formed: C-N in CC(C)C(C)N 357.4, C-H in CCOC(C)=O 430.5
ΔH = 813.8 - 787.9 = 25.9 kJ/mol